Acidities of C=C(COC=CN)c1ccccc1 (calculated, isolated molecules, 298.15 K, machine-learned potential, ±0.6 kcal/mol)

ion formed: atom; deprotonation enthalpy (kcal/mol)
C=C(COC=C[NH-])c1ccccc1: N; 371.9